Calculated tautomeric equilibria (isolated molecules, 298.15 K, ±2 kJ/mol)

| tautomer A | tautomer B | ΔH (A to B) (kJ/mol) | ΔG (A to B) (kJ/mol) |
| --- | --- | --- | --- |
| CC(=O)C1CCN(CN)C(=O)C1 | C=C(O)C1CCN(CN)C(=O)C1 | 48.1 | 51.5 |
| CC(=O)C1CCN(CN)C(=O)C1 | C=C(O)C1C=C(O)N(CN)CC1 | 134.6 | 141.8 |
| CC(=O)C1CCN(CN)C(=O)C1 | CC(O)=C1C=C(O)N(CN)CC1 | 113.4 | 118.2 |
| CC(=O)C1CCN(CN)C(=O)C1 | CC(O)=C1CCN(CN)C(=O)C1 | 44.5 | 45.2 |
| C=CC(N)SC=CC(C)=O | C=CC(N)SC=CC(=C)O | 51.7 | 54.5 |
| N#CC(CCl)C(=O)NCC(N)=O | N#CC(CCl)C(O)=NC=C(N)O | 134.0 | 133.6 |
| N#CC(CCl)C(=O)NCC(N)=O | N#CC(CCl)=C(O)NCC(=N)O | 109.8 | 110.7 |
| N#CC(CCl)C(=O)NCC(N)=O | N#CC(CCl)=C(O)NCC(N)=O | 59.4 | 58.9 |
| N#CC(CCl)C(=O)NCC(N)=O | N#CC(CCl)C(=O)NC=C(N)O | 91.5 | 93.6 |
| N#CC1CCC(=O)C(Br)C1 | N#CC1CC=C(O)C(Br)C1 | 31.8 | 31.8 |
| N#CC1CCC(=O)C(Br)C1 | N#CC1CCC(O)=C(Br)C1 | 22.8 | 22.8 |